Computed forces (±0.009 eV/Å), one bond to hydrogen stretched or pressed. Atoms in the order of the SMILES, hydrogens last

| molecule | bond | relaxed length (Å) | length (Å) | force on H, away from its neighbour (eV/Å) | energy above the relaxed shape (eV) |
| --- | --- | --- | --- | --- | --- |
| C=C(/C=C\C1CC1)C1CC1 | C7–H18 | 1.081 | 0.951 | 6.651 | 0.378 |
| CC(=O)NCC(O)(O)c1cccs1 | O8–H21 | 0.970 | 1.164 | -4.516 | 0.559 |
| N[C@H]1C(=O)NC(=O)[C@H]1Br | N5–H13 | 1.008 | 0.927 | 4.737 | 0.175 |
| CC[C@](O)(C#N)[C@H]1CO1 | C8–H18 | 1.081 | 1.298 | -4.138 | 0.550 |